Reaction thermochemistry, computed (gas phase, 298.15 K, ±0.03 eV):

reaction: type; reaction enthalpy (eV)
C#CCC=C([SiH3])C1CC1 + hydrogen bromide, Br → C#CCCC([SiH3])(Br)C1CC1: addition of hydrogen bromide to the C=C bond; -0.708
C#CCC=C([SiH3])C1CC1 + chlorine, ClCl → C#CCC=C([SiH3])C1(Cl)CC1 + hydrogen chloride, Cl: chlorination of a saturated carbon; -1.287
C#CCC=C([SiH3])C1CC1 + hydrogen chloride, Cl → C#CCCC([SiH3])(Cl)C1CC1: addition of hydrogen chloride to the C=C bond; -0.622
C#CCC=C([SiH3])C1CC1 + hydrogen, [H][H] → C#CCC=C([SiH3])CCC: opening of the three-membered ring with hydrogen; -1.556
C#CCC=C([SiH3])C1CC1 + hydrogen, [H][H] → C=CCC=C([SiH3])C1CC1: hydrogenation of the C#C bond to C=C; -1.774
C#CCC=C([SiH3])C1CC1 + chlorine, ClCl → C#CC(Cl)C=C([SiH3])C1CC1 + hydrogen chloride, Cl: chlorination of a saturated carbon; -1.151
C#CCC=C([SiH3])C1CC1 + methane, C → C#CCC=C[SiH3] + methylcyclopropane, CC1CC1: exchange of groups with methane; 0.133
C#CCC=C([SiH3])C1CC1 + methane, C → ethylacetylene, C#CCC + C=C([SiH3])C1CC1: exchange of groups with methane; 0.145